# Conformers, computed (gas phase, atoms numbered as in the SMILES, hydrogens last, from a machine-learned potential, ±0.1 kcal/mol)

## CS[C@@]1(C#CC(=O)O)CCOC1

conformer,shape,energy above the lowest (kcal/mol)
1,C1-S2-C3-C4 -57°; C5-C6-O8-H16 180°,0.00
2,C1-S2-C3-C4 -56°; C5-C6-O8-H16 -180°,0.13
3,C1-S2-C3-C4 -57°; C5-C6-O8-H16 -180°,0.34
4,C1-S2-C3-C4 -58°; C5-C6-O8-H16 180°,0.58
5,C1-S2-C3-C4 175°; C5-C6-O8-H16 180°,1.38

## CS[C@@]1(C#N)CCC[C@H](NO)C1

conformer,shape,energy above the lowest (kcal/mol)
1,C1-S2-C3-C4 -54°; C8-C9-N10-O11 73°; C9-N10-O11-H24 -125°; S2 on C3 axial; C4 on C3 equatorial; N10 on C9 equatorial,0.00
2,C1-S2-C3-C4 56°; C8-C9-N10-O11 -53°; C9-N10-O11-H24 -127°; S2 on C3 axial; C4 on C3 equatorial; N10 on C9 equatorial,0.03
3,C1-S2-C3-C4 -55°; C8-C9-N10-O11 -53°; C9-N10-O11-H24 -127°; S2 on C3 axial; C4 on C3 equatorial; N10 on C9 equatorial,0.19
4,C1-S2-C3-C4 55°; C8-C9-N10-O11 74°; C9-N10-O11-H24 -125°; S2 on C3 axial; C4 on C3 equatorial; N10 on C9 equatorial,0.20
5,C1-S2-C3-C4 53°; C8-C9-N10-O11 -179°; C9-N10-O11-H24 -125°,3.82

## CSC1(C#N)CCCC1

conformer,shape,energy above the lowest (kcal/mol)
1,C1-S2-C3-C4 -57°,0.00
2,C1-S2-C3-C4 57°,0.05
3,C1-S2-C3-C4 174°,3.02
4,C1-S2-C3-C4 -174°,3.18

## CS[C@@]1(/C(=N/C2CCCC2)N(C)C)CCS[C@@H]2CCSCC[C@H]21

conformer,shape,energy above the lowest (kcal/mol)
1,C1-S2-C3-C4 70°; S2-C3-C4-N5 -92°; C4-N5-C6-C7 -128°; C3-C4-N11-C12 -40°,0.00
2,C1-S2-C3-C4 -83°; S2-C3-C4-N5 -126°; C4-N5-C6-C7 122°; C3-C4-N11-C12 -111°; S2 on C3 axial; C4 on C3 equatorial; C18 on C17 equatorial; C22 on C23 equatorial,0.79
3,C1-S2-C3-C4 -81°; S2-C3-C4-N5 -139°; C4-N5-C6-C7 -137°; C3-C4-N11-C12 -103°; S2 on C3 axial; C4 on C3 equatorial; C18 on C17 equatorial; C22 on C23 equatorial,1.41
4,C1-S2-C3-C4 -77°; S2-C3-C4-N5 39°; C4-N5-C6-C7 -60°; C3-C4-N11-C12 142°; S2 on C3 axial; C4 on C3 equatorial; C18 on C17 equatorial; C22 on C23 equatorial,4.30
5,C1-S2-C3-C4 -71°; S2-C3-C4-N5 128°; C4-N5-C6-C7 -117°; C3-C4-N11-C12 103°; S2 on C3 axial; C4 on C3 equatorial; C18 on C17 equatorial; C22 on C23 equatorial,6.54